Electron affinities of radicals (calculated, gas phase, 298.15 K, machine-learned potential, ±0.5 kcal/mol):

radical: anion, electron affinity (kcal/mol)
C=CC[N]C(=O)C(C)N: C=CC[N-]C(=O)C(C)N, 68.4
C=CCNC(=O)[C](C)N: C=CCNC(=O)[C-](C)N, 20.2
C=CCNC(=O)C(C)[NH]: C=CCNC(=O)C(C)[NH-], 36.3